Calculated bond lengths and angles (gas phase, atoms numbered as in the SMILES, hydrogens last):

COC(=O)[C@@H]1CC[C@@](/N=N/[C@H]2C[C@](Br)(NN)[C@H]2CN)(S(N)(=O)=O)C1

| bond | length (Å) |
| --- | --- |
| C1-O2 | 1.433 |
| O2-C3 | 1.338 |
| C3=O4 | 1.209 |
| C3-C5 | 1.504 |
| C5-C6 | 1.535 |
| C6-C7 | 1.524 |
| C7-C8 | 1.535 |
| C8-N9 | 1.481 |
| N9=N10 | 1.235 |
| N10-C11 | 1.454 |
| C11-C12 | 1.540 |
| C12-C13 | 1.528 |
| C13-Br14 | 2.028 |
| C13-N15 | 1.411 |
| N15-N16 | 1.419 |
| C13-C17 | 1.542 |
| C17-C18 | 1.520 |
| C18-N19 | 1.460 |
| C8-S20 | 1.791 |
| S20-N21 | 1.640 |
| S20=O22 | 1.429 |
| S20=O23 | 1.431 |
| C8-C24 | 1.546 |
| C24-C5 | 1.534 |
| C17-C11 | 1.556 |
| C1-H25 | 1.083 |
| C1-H26 | 1.087 |
| C1-H27 | 1.087 |
| C5-H28 | 1.089 |
| C6-H29 | 1.091 |
| C6-H30 | 1.089 |
| C7-H31 | 1.091 |
| C7-H32 | 1.086 |
| C11-H33 | 1.089 |
| C12-H34 | 1.085 |
| C12-H35 | 1.088 |
| N15-H36 | 1.015 |
| N16-H37 | 1.016 |
| N16-H38 | 1.009 |
| C17-H39 | 1.088 |
| C18-H40 | 1.095 |
| C18-H41 | 1.091 |
| N19-H42 | 1.012 |
| N19-H43 | 1.011 |
| N21-H44 | 1.010 |
| N21-H45 | 1.010 |
| C24-H46 | 1.090 |
| C24-H47 | 1.087 |

| angle | value (degrees) |
| --- | --- |
| C1-O2-C3 | 114.7 |
| O2-C3-O4 | 123.0 |
| O2-C3-C5 | 112.0 |
| O4-C3-C5 | 125.0 |
| C3-C5-C6 | 111.3 |
| C3-C5-C24 | 112.8 |
| C6-C5-C24 | 103.6 |
| C5-C6-C7 | 102.6 |
| C6-C7-C8 | 104.0 |
| C7-C8-N9 | 116.4 |
| C7-C8-S20 | 109.2 |
| C7-C8-C24 | 106.6 |
| N9-C8-S20 | 104.5 |
| N9-C8-C24 | 108.2 |

C=C/C(B(O)O)=C(\Cl)c1nnnc(C(F)(F)F)c1C(F)(F)Cl

| bond | length (Å) |
| --- | --- |
| C1=C2 | 1.339 |
| C2-C3 | 1.472 |
| C3-B4 | 1.581 |
| B4-O5 | 1.360 |
| B4-O6 | 1.358 |
| C3=C7 | 1.345 |
| C7-Cl8 | 1.729 |
| C7-C9 | 1.486 |
| C9:N10 | 1.339 |
| N10:N11 | 1.314 |
| N11:N12 | 1.317 |
| N12:C13 | 1.332 |
| C13-C14 | 1.528 |
| C14-F15 | 1.333 |
| C14-F16 | 1.322 |
| C14-F17 | 1.332 |
| C13:C18 | 1.391 |
| C18-C19 | 1.516 |
| C19-F20 | 1.339 |
| C19-F21 | 1.337 |
| C19-Cl22 | 1.761 |
| C18:C9 | 1.394 |
| C1-H23 | 1.082 |
| C1-H24 | 1.080 |
| C2-H25 | 1.083 |
| O5-H26 | 0.960 |
| O6-H27 | 0.960 |

| angle | value (degrees) |
| --- | --- |
| C1-C2-C3 | 124.0 |
| C2-C3-B4 | 119.4 |
| C2-C3-C7 | 119.7 |
| B4-C3-C7 | 120.6 |
| C3-B4-O5 | 120.2 |
| C3-B4-O6 | 121.5 |
| O5-B4-O6 | 118.2 |
| C3-C7-Cl8 | 123.0 |
| C3-C7-C9 | 124.4 |
| Cl8-C7-C9 | 112.4 |
| C7-C9-N10 | 113.4 |
| C7-C9-C18 | 124.8 |
| N10-C9-C18 | 121.8 |
| C9-N10-N11 | 120.4 |

C=C[C@@H](S/C=C/c1ccccc1)C1CC1

| bond | length (Å) |
| --- | --- |
| C1=C2 | 1.333 |
| C2-C3 | 1.492 |
| C3-S4 | 1.832 |
| S4-C5 | 1.745 |
| C5=C6 | 1.341 |
| C6-C7 | 1.465 |
| C7:C8 | 1.398 |
| C8:C9 | 1.389 |
| C9:C10 | 1.390 |
| C10:C11 | 1.393 |
| C11:C12 | 1.387 |
| C3-C13 | 1.506 |
| C13-C14 | 1.499 |
| C14-C15 | 1.504 |
| C12:C7 | 1.400 |
| C15-C13 | 1.501 |
| C1-H16 | 1.083 |
| C1-H17 | 1.080 |
| C2-H18 | 1.085 |
| C3-H19 | 1.092 |
| C5-H20 | 1.084 |
| C6-H21 | 1.085 |
| C8-H22 | 1.082 |
| C9-H23 | 1.081 |
| C10-H24 | 1.080 |
| C11-H25 | 1.081 |
| C12-H26 | 1.081 |
| C13-H27 | 1.082 |
| C14-H28 | 1.080 |
| C14-H29 | 1.079 |
| C15-H30 | 1.079 |
| C15-H31 | 1.080 |

| angle | value (degrees) |
| --- | --- |
| C1-C2-C3 | 123.9 |
| C2-C3-S4 | 110.8 |
| C2-C3-C13 | 112.0 |
| S4-C3-C13 | 106.8 |
| C3-S4-C5 | 100.6 |
| S4-C5-C6 | 122.5 |
| C5-C6-C7 | 125.2 |
| C6-C7-C8 | 118.8 |
| C6-C7-C12 | 123.0 |
| C8-C7-C12 | 118.2 |
| C7-C8-C9 | 121.1 |
| C8-C9-C10 | 120.1 |
| C9-C10-C11 | 119.5 |
| C10-C11-C12 | 120.4 |

C=C[C@@H](S/C=C\c1ccccc1)C1CC1

| bond | length (Å) |
| --- | --- |
| C1=C2 | 1.332 |
| C2-C3 | 1.492 |
| C3-S4 | 1.831 |
| S4-C5 | 1.745 |
| C5=C6 | 1.345 |
| C6-C7 | 1.462 |
| C7:C8 | 1.400 |
| C8:C9 | 1.390 |
| C9:C10 | 1.390 |
| C10:C11 | 1.392 |
| C11:C12 | 1.387 |
| C3-C13 | 1.506 |
| C13-C14 | 1.500 |
| C14-C15 | 1.505 |
| C12:C7 | 1.402 |
| C15-C13 | 1.501 |
| C1-H16 | 1.083 |
| C1-H17 | 1.080 |
| C2-H18 | 1.084 |
| C3-H19 | 1.093 |
| C5-H20 | 1.083 |
| C6-H21 | 1.084 |
| C8-H22 | 1.080 |
| C9-H23 | 1.081 |
| C10-H24 | 1.081 |
| C11-H25 | 1.081 |
| C12-H26 | 1.082 |
| C13-H27 | 1.082 |
| C14-H28 | 1.080 |
| C14-H29 | 1.079 |
| C15-H30 | 1.079 |
| C15-H31 | 1.080 |

| angle | value (degrees) |
| --- | --- |
| C1-C2-C3 | 123.9 |
| C2-C3-S4 | 111.2 |
| C2-C3-C13 | 112.1 |
| S4-C3-C13 | 106.5 |
| C3-S4-C5 | 99.8 |
| S4-C5-C6 | 128.0 |
| C5-C6-C7 | 129.7 |
| C6-C7-C8 | 124.0 |
| C6-C7-C12 | 118.0 |
| C8-C7-C12 | 118.0 |
| C7-C8-C9 | 120.7 |
| C8-C9-C10 | 120.6 |
| C9-C10-C11 | 119.4 |
| C10-C11-C12 | 120.0 |

CS[C@@H]1c2c(ncn2/C=C(/O)C#Cc2conn2)CC[C@@H]1F

| bond | length (Å) |
| --- | --- |
| C1-S2 | 1.803 |
| S2-C3 | 1.822 |
| C3-C4 | 1.483 |
| C4:C5 | 1.365 |
| C5:N6 | 1.378 |
| N6:C7 | 1.311 |
| C7:N8 | 1.367 |
| N8-C9 | 1.407 |
| C9=C10 | 1.343 |
| C10-O11 | 1.363 |
| C10-C12 | 1.422 |
| C12#C13 | 1.209 |
| C13-C14 | 1.412 |
| C14:C15 | 1.360 |
| C15:O16 | 1.324 |
| O16:N17 | 1.442 |
| N17:N18 | 1.249 |
| C5-C19 | 1.490 |
| C19-C20 | 1.533 |
| C20-C21 | 1.516 |
| C21-F22 | 1.390 |
| C21-C3 | 1.531 |
| N8:C4 | 1.382 |
| N18:C14 | 1.385 |
| C1-H23 | 1.088 |
| C1-H24 | 1.089 |
| C1-H25 | 1.085 |
| C3-H26 | 1.093 |
| C7-H27 | 1.077 |
| C9-H28 | 1.080 |
| O11-H29 | 0.960 |
| C15-H30 | 1.076 |
| C19-H31 | 1.093 |
| C19-H32 | 1.089 |
| C20-H33 | 1.089 |
| C20-H34 | 1.091 |
| C21-H35 | 1.094 |

| angle | value (degrees) |
| --- | --- |
| C1-S2-C3 | 100.9 |
| S2-C3-C4 | 108.8 |
| S2-C3-C21 | 114.5 |
| C4-C3-C21 | 105.6 |
| C3-C4-C5 | 127.2 |
| C3-C4-N8 | 126.7 |
| C5-C4-N8 | 106.0 |
| C4-C5-N6 | 110.5 |
| C4-C5-C19 | 123.4 |
| N6-C5-C19 | 126.1 |
| C5-N6-C7 | 104.9 |
| N6-C7-N8 | 112.7 |
| C7-N8-C9 | 127.8 |
| C7-N8-C4 | 105.9 |

CS[C@@H]1c2c(ncn2/C=C(/O)C#Cc2conn2)CC[C@H]1F

| bond | length (Å) |
| --- | --- |
| C1-S2 | 1.803 |
| S2-C3 | 1.822 |
| C3-C4 | 1.479 |
| C4:C5 | 1.363 |
| C5:N6 | 1.380 |
| N6:C7 | 1.313 |
| C7:N8 | 1.365 |
| N8-C9 | 1.414 |
| C9=C10 | 1.345 |
| C10-O11 | 1.358 |
| C10-C12 | 1.424 |
| C12#C13 | 1.210 |
| C13-C14 | 1.411 |
| C14:C15 | 1.362 |
| C15:O16 | 1.323 |
| O16:N17 | 1.444 |
| N17:N18 | 1.249 |
| C5-C19 | 1.488 |
| C19-C20 | 1.531 |
| C20-C21 | 1.518 |
| C21-F22 | 1.397 |
| C21-C3 | 1.532 |
| N8:C4 | 1.382 |
| N18:C14 | 1.383 |
| C1-H23 | 1.087 |
| C1-H24 | 1.088 |
| C1-H25 | 1.088 |
| C3-H26 | 1.093 |
| C7-H27 | 1.077 |
| C9-H28 | 1.079 |
| O11-H29 | 0.960 |
| C15-H30 | 1.079 |
| C19-H31 | 1.092 |
| C19-H32 | 1.090 |
| C20-H33 | 1.092 |
| C20-H34 | 1.089 |
| C21-H35 | 1.090 |

| angle | value (degrees) |
| --- | --- |
| C1-S2-C3 | 99.5 |
| S2-C3-C4 | 109.8 |
| S2-C3-C21 | 111.8 |
| C4-C3-C21 | 108.4 |
| C3-C4-C5 | 127.2 |
| C3-C4-N8 | 126.6 |
| C5-C4-N8 | 106.1 |
| C4-C5-N6 | 110.4 |
| C4-C5-C19 | 123.2 |
| N6-C5-C19 | 126.4 |
| C5-N6-C7 | 104.8 |
| N6-C7-N8 | 112.8 |
| C7-N8-C9 | 126.5 |
| C7-N8-C4 | 105.8 |